## Calculated enthalpies of isomers (gas phase, 298.15 K)

### C10H14O4 (±1 kJ/mol)

isomer	ΔH relative to the lowest isomer listed (kJ/mol)
COC[C@H](O)[C@@H](O)Oc1ccccc1	7.3
COC[C@H](O)[C@H](O)Oc1ccccc1	0.0

### C9H9BrO (±0.9 kJ/mol)

isomer	ΔH relative to the lowest isomer listed (kJ/mol)
Br/C=C\[C@H]1C[C@H]1c1ccco1	1.7
Br/C=C/[C@H]1C[C@@H]1c1ccco1	8.3
Br/C=C/[C@H]1C[C@H]1c1ccco1	5.9
Br/C=C\[C@H]1C[C@@H]1c1ccco1	0.0

### C6H9BO4 (±2 kJ/mol)

isomer	ΔH relative to the lowest isomer listed (kJ/mol)
O=C[C@H](/C=C\[C@@H]1CO1)B(O)O	133.8
O=C(O)CCC=C=CB(O)O	6.6
COC(=O)C1=C[C@H](B(O)O)C1	65.7
O=C(O)/C=C(\B(O)O)C1CC1	0.0
OB(O)COCc1ccco1	58.3
CC(=O)OCC=C=CB(O)O	41.4

### C15H20ClN3OS (±4 kJ/mol)

isomer	ΔH relative to the lowest isomer listed (kJ/mol)
CN(CCl)[C@]1(N)C[C@H]2[C@H](CS[C@H]2C#Cc2ccco2)N1C	224.1
O[C@H]1S[C@H]2CCC[C@H](Cl)[C@@H]2CC[C@@H]1/C=N/c1ccncn1	0.0

### C4H8N2OSi (±1.5 kJ/mol)

isomer	ΔH relative to the lowest isomer listed (kJ/mol)
COc1cc([SiH3])n[nH]1	53.3
OCc1cc([SiH3])n[nH]1	17.1
N#CCN(C=O)C[SiH3]	0.0

### C6H9NO (±0.8 kJ/mol)

isomer	ΔH relative to the lowest isomer listed (kJ/mol)
C#C/C=C\OCCN	5.5
C#C/C=C/OCCN	0.0

### C11H11FOS (±3 kJ/mol)

isomer	ΔH relative to the lowest isomer listed (kJ/mol)
C=CCC(=S)OCc1ccc(F)cc1	47.0
CS/C=C/C(=O)Cc1ccc(F)cc1	0.0

### C7H12O3 (±0.8 kJ/mol)

isomer	ΔH relative to the lowest isomer listed (kJ/mol)
C=C(O)CO/C=C/COC	0.0
C=C(O)CO/C=C\COC	0.8